## Computed conformers (isolated molecules, atoms numbered as in the SMILES, hydrogens last, from a machine-learned potential, ±0.1 kcal/mol)

### CP(C)c1cnc(/C=N\O)nc1

conformer: shape, relative energy (kcal/mol)
1: C1-P2-C4-C5 50°; N6-C7-C8-N9 180°; C8-N9-O10-H21 0°; hydrogen bond O10-H···N11 1.76 Å, 0.00
2: C1-P2-C4-C5 51°; N6-C7-C8-N9 0°; C8-N9-O10-H21 0°; hydrogen bond O10-H···N6 1.76 Å, 0.13
3: C1-P2-C4-C5 -42°; N6-C7-C8-N9 1°; C8-N9-O10-H21 -1°; hydrogen bond O10-H···N6 1.76 Å, 0.41
4: C1-P2-C4-C5 51°; N6-C7-C8-N9 0°; C8-N9-O10-H21 -180°, 4.93
5: C1-P2-C4-C5 51°; N6-C7-C8-N9 180°; C8-N9-O10-H21 -180°, 4.98

### CNc1sc(C)c([Si](C)(C)C)c1F

1: C1-N2-C3-S4 42°; C5-C7-Si8-C9 -51°, 0.00
2: C1-N2-C3-S4 110°; C5-C7-Si8-C9 0°, 0.72

### COC(=O)[C@@]1(O)SC[C@H](S(C)(=O)=O)C[C@@H]1C(F)(F)F

1: C1-O2-C3-O4 2°; O2-C3-C5-O6 173°; C3-C5-O6-H23 17°; C8-C9-S10-C11 -66°; C14-C15-C16-F17 -171°; C3 on C5 equatorial; O6 on C5 axial; S10 on C9 equatorial; C16 on C15 equatorial; hydrogen bond O6-H···O4 2.03 Å, 0.00
2: C1-O2-C3-O4 2°; O2-C3-C5-O6 171°; C3-C5-O6-H23 20°; C8-C9-S10-C11 173°; C14-C15-C16-F17 -171°; C3 on C5 equatorial; O6 on C5 axial; S10 on C9 equatorial; C16 on C15 equatorial; hydrogen bond O6-H···O4 2.06 Å, 0.50
3: C1-O2-C3-O4 2°; O2-C3-C5-O6 172°; C3-C5-O6-H23 19°; C8-C9-S10-C11 67°; C14-C15-C16-F17 -171°; C3 on C5 equatorial; O6 on C5 axial; S10 on C9 equatorial; C16 on C15 equatorial; hydrogen bond O6-H···O4 2.05 Å, 0.81
4: C1-O2-C3-O4 -1°; O2-C3-C5-O6 -17°; C3-C5-O6-H23 41°; C8-C9-S10-C11 173°; C14-C15-C16-F17 -46°; C3 on C5 equatorial; O6 on C5 axial; S10 on C9 equatorial; C16 on C15 equatorial, 2.46